Computed geometry and vibrations (gas phase, Å, at the energy minimum)

O=C(CCl)Nc1cccc(Cl)c1, C8H7Cl2NO:

19
C8H7Cl2NO
O -1.88 1.27 1.33
C -0.69 1.51 1.37
C -0.22 2.63 2.28
Cl 1.52 2.97 2.30
N 0.27 0.85 0.67
C 0.12 -0.22 -0.22
C -1.12 -0.74 -0.59
C -1.17 -1.80 -1.48
C -0.01 -2.36 -2.01
C 1.21 -1.83 -1.63
Cl 2.67 -2.51 -2.26
C 1.29 -0.77 -0.74
H -0.52 2.38 3.29
H -0.74 3.54 1.98
H 1.22 1.17 0.83
H -2.02 -0.31 -0.19
H -2.13 -2.20 -1.77
H -0.05 -3.19 -2.70
H 2.26 -0.38 -0.46

Harmonic vibrations (cm^-1): 27, 57, 81, 92, 187, 197, 240, 255, 370, 420, 433, 447, 486, 548, 589, 637, 662, 695, 742, 795, 799, 871, 902, 922, 936, 997, 1001, 1014, 1102, 1129, 1186, 1205, 1252, 1259, 1291, 1335, 1340, 1445, 1461, 1521, 1587, 1640, 1647, 1752, 3111, 3175, 3190, 3198, 3221, 3259, 3594
Zero-point energy: 360.7 kJ/mol
Entropy at 298.15 K (vibrations below 60 cm^-1 counted as 60): 446.8 J/(mol K)
Rotational constants (GHz): 1.304, 0.330, 0.264

O=C(CCl)Nc1cccc(O)c1, C8H8ClNO2:

20
C8H8ClNO2
O -0.06 0.89 -2.41
C 0.99 0.72 -1.82
C 2.27 1.05 -2.57
Cl 3.80 0.86 -1.66
N 1.13 0.27 -0.55
C 0.12 -0.12 0.35
C 0.53 -0.65 1.57
C -0.43 -1.05 2.50
C -1.78 -0.94 2.22
C -2.17 -0.41 0.99
O -3.51 -0.32 0.75
C -1.24 -0.00 0.05
H 2.33 0.40 -3.44
H 2.21 2.08 -2.90
H 2.07 0.19 -0.21
H 1.58 -0.74 1.80
H -0.11 -1.46 3.44
H -2.54 -1.25 2.93
H -3.64 0.06 -0.12
H -1.55 0.40 -0.91

Harmonic vibrations (cm^-1): 31, 65, 82, 109, 181, 231, 257, 326, 373, 393, 456, 458, 489, 535, 556, 617, 649, 669, 698, 784, 787, 802, 880, 886, 937, 978, 982, 1000, 1015, 1106, 1175, 1200, 1205, 1208, 1273, 1291, 1310, 1350, 1373, 1460, 1495, 1538, 1594, 1659, 1667, 1745, 3110, 3174, 3180, 3201, 3220, 3225, 3597, 3837
Zero-point energy: 397.2 kJ/mol
Entropy at 298.15 K (vibrations below 60 cm^-1 counted as 60): 438.9 J/(mol K)
Rotational constants (GHz): 1.850, 0.395, 0.326